## Electron affinities of radicals, computed (gas phase, 298.15 K, ±0.5 kcal/mol)

radical,anion,electron affinity (kcal/mol)
COC1CN1[CH]C#N,COC1CN1[CH-]C#N,31.9
CN1C[C]1C(=O)O,CN1C[C-]1C(=O)O,38.5
COC(=O)[C]1CN1CCO,COC(=O)[C-]1CN1CCO,40.7
COC(=O)[C]1CN1c1ccc(C)cc1,COC(=O)[C-]1CN1c1ccc(C)cc1,41.1
COC(=O)[C]1CN1c1ccc(Cl)cc1,COC(=O)[C-]1CN1c1ccc(Cl)cc1,45.0
CN1C[C]1S(C)(=O)=O,CN1C[C-]1S(C)(=O)=O,48.3
COC(=O)C1CN1CC[O],COC(=O)C1CN1CC[O-],51.5
[CH2]S(=O)(=O)C1CN1C,[CH2-]S(=O)(=O)C1CN1C,53.8
CN(C)N1CC1B([O])O,CN(C)N1CC1B([O-])O,69.6
CN1CC1C([O])=O,CN1CC1C(=O)[O-],81.9